## Molecules in contact, calculated (gas phase, best geometry found, against the relaxed molecules far apart, ±0.4 kJ/mol)

pair: binding energy (kJ/mol), closest contact
CC[C@@H]1C=C1Cl with CF (fluoromethane): 10, H···F 2.36 Å
CC(C)F with CF (fluoromethane): 12, F···H 2.43 Å
[SiH3]C=C=CCl with CCl (chloromethane): 14, H···Cl 2.83 Å
C=C/C=C/CF with CC=O (acetaldehyde): 15, H···O 2.66 Å
CC#CC(C)=S with C#C (acetylene): 16, S···H 2.85 Å
C=CCC[P@@H]S with c1ccncc1 (pyridine): 18, H···H 2.77 Å
O=C(O)C[SiH3] with C#C (acetylene): 25, H···C 2.28 Å
C=O (formaldehyde) with CS(C)(=O)=O (dimethyl sulfone): 27, H···O 2.34 Å
N#CC(Cl)Cl with Cc1ccccc1 (toluene): 31, H···C 2.58 Å
CC/C=C/CO with CN(C)C (trimethylamine): 36, H···N 1.87 Å
C#CCO with F (hydrogen fluoride): 37, O···H 1.69 Å
CSNC(N)=O with Cl (hydrogen chloride): 39, O···H 1.68 Å